## Bonds broken and formed (calculated, isolated molecules, 298.15 K, bond dissociation enthalpies in kJ/mol, machine-learned potential, ±3 kJ/mol)

Clc1ccc(Cc2ccccc2)cc1 + methane (C) -> Cc1ccc(Cc2ccccc2)cc1 + hydrogen chloride (Cl)
Broken: C-Cl in Clc1ccc(Cc2ccccc2)cc1 406.7, C-H in methane (C) 438.0
Formed: C-C in Cc1ccc(Cc2ccccc2)cc1 432.1, Cl-H in hydrogen chloride (Cl) 431.1
ΔH = 844.7 - 863.2 = -18.5 kJ/mol